# Calculated isomers (gas phase, 298.15 K, from a machine-learned potential, ±1.1 kJ/mol)

## C7H11ClO

isomer: enthalpy above the lowest of these (kJ/mol)
- CO/C(=C/CCl)C1CC1: 0
- CO/C(=C\CCl)C1CC1: 7

## C17H24FNO2S

- CN(C)C1(S(=O)(=O)[C@@H](F)/C=C/c2ccccc2)CCCCC1: 0
- CN(C)C1(S(=O)(=O)[C@@H](F)/C=C\c2ccccc2)CCCCC1: 12